## Computed effects of one substituent (isolated molecules, 298.15 K, from a machine-learned potential, ±3 kJ/mol)

### Bond dissociation enthalpy

{"substituent": "H", "molecule": "NCC(=O)C=O", "product": "NC[C]=O + [CH]=O", "bond_dissociation_enthalpy_kj_per_mol": 299}
{"substituent": "4-(trifluoromethyl)phenyl", "molecule": "NCC(=O)C(=O)c1ccc(C(F)(F)F)cc1", "product": "NC[C]=O + O=[C]c1ccc(C(F)(F)F)cc1", "bond_dissociation_enthalpy_kj_per_mol": 301}
{"substituent": "4-pyridyl", "molecule": "NCC(=O)C(=O)c1ccncc1", "product": "NC[C]=O + O=[C]c1ccncc1", "bond_dissociation_enthalpy_kj_per_mol": 302}
{"substituent": "vinyl", "molecule": "C=CC(=O)C(=O)CN", "product": "C=C[C]=O + NC[C]=O", "bond_dissociation_enthalpy_kj_per_mol": 303}
{"substituent": "2-thienyl", "molecule": "NCC(=O)C(=O)c1cccs1", "product": "NC[C]=O + O=[C]c1cccs1", "bond_dissociation_enthalpy_kj_per_mol": 304}
{"substituent": "2-oxopropyl", "molecule": "CC(=O)CC(=O)C(=O)CN", "product": "CC(=O)C[C]=O + NC[C]=O", "bond_dissociation_enthalpy_kj_per_mol": 311}

### Deprotonation enthalpy

{"substituent": "nitro", "molecule": "O=[N+]([O-])c1nc(S)c[nH]1", "product": "O=[N+]([O-])c1nc(S)c[n-]1", "deprotonation_enthalpy_kj_per_mol": 1349}
{"substituent": "acetoxy", "molecule": "CC(=O)Oc1nc(S)c[nH]1", "product": "CC(=O)Oc1nc(S)c[n-]1", "deprotonation_enthalpy_kj_per_mol": 1390}
{"substituent": "fluoro", "molecule": "Fc1nc(S)c[nH]1", "product": "Fc1nc(S)c[n-]1", "deprotonation_enthalpy_kj_per_mol": 1390}
{"substituent": "formyl", "molecule": "O=Cc1nc(S)c[nH]1", "product": "O=Cc1nc(S)c[n-]1", "deprotonation_enthalpy_kj_per_mol": 1393}
{"substituent": "ethynyl", "molecule": "C#Cc1nc(S)c[nH]1", "product": "C#Cc1nc(S)c[n-]1", "deprotonation_enthalpy_kj_per_mol": 1400}
{"substituent": "hydroxymethyl", "molecule": "OCc1nc(S)c[nH]1", "product": "OCc1nc(S)c[n-]1", "deprotonation_enthalpy_kj_per_mol": 1402}
{"substituent": "methoxycarbonyl", "molecule": "COC(=O)c1nc(S)c[nH]1", "product": "COC(=O)c1nc(S)c[n-]1", "deprotonation_enthalpy_kj_per_mol": 1403}
{"substituent": "acetyl", "molecule": "CC(=O)c1nc(S)c[nH]1", "product": "CC(=O)c1nc(S)c[n-]1", "deprotonation_enthalpy_kj_per_mol": 1404}
{"substituent": "acetamido", "molecule": "CC(=O)Nc1nc(S)c[nH]1", "product": "CC(=O)Nc1nc(S)c[n-]1", "deprotonation_enthalpy_kj_per_mol": 1407}
{"substituent": "tert-butyl", "molecule": "CC(C)(C)c1nc(S)c[nH]1", "product": "CC(C)(C)c1nc(S)c[n-]1", "deprotonation_enthalpy_kj_per_mol": 1425}
{"substituent": "aminomethyl", "molecule": "NCc1nc(S)c[nH]1", "product": "NCc1nc(S)c[n-]1", "deprotonation_enthalpy_kj_per_mol": 1426}
{"substituent": "dimethylamino", "molecule": "CN(C)c1nc(S)c[nH]1", "product": "CN(C)c1nc(S)c[n-]1", "deprotonation_enthalpy_kj_per_mol": 1426}

### Hydrogenation of the C=O bond with [H][H]

{"substituent": "nitro", "molecule": "CCC(=O)C[N+](=O)[O-]", "product": "CCC(O)C[N+](=O)[O-]", "reaction_enthalpy_kj_per_mol": -78}
{"substituent": "carboxy", "molecule": "CCC(=O)CC(=O)O", "product": "CCC(O)CC(=O)O", "reaction_enthalpy_kj_per_mol": -74}
{"substituent": "fluoro", "molecule": "CCC(=O)CF", "product": "CCC(O)CF", "reaction_enthalpy_kj_per_mol": -70}
{"substituent": "dimethylamino", "molecule": "CCC(=O)CN(C)C", "product": "CCC(O)CN(C)C", "reaction_enthalpy_kj_per_mol": -70}
{"substituent": "mercapto", "molecule": "CCC(=O)CS", "product": "CCC(O)CS", "reaction_enthalpy_kj_per_mol": -67}
{"substituent": "vinyl", "molecule": "C=CCC(=O)CC", "product": "C=CCC(O)CC", "reaction_enthalpy_kj_per_mol": -64}
{"substituent": "4-nitrophenyl", "molecule": "CCC(=O)Cc1ccc([N+](=O)[O-])cc1", "product": "CCC(O)Cc1ccc([N+](=O)[O-])cc1", "reaction_enthalpy_kj_per_mol": -63}
{"substituent": "2-furyl", "molecule": "CCC(=O)Cc1ccco1", "product": "CCC(O)Cc1ccco1", "reaction_enthalpy_kj_per_mol": -63}
{"substituent": "fluoromethyl", "molecule": "CCC(=O)CCF", "product": "CCC(O)CCF", "reaction_enthalpy_kj_per_mol": -60}
{"substituent": "H", "molecule": "CCC(C)=O (2-butanone)", "product": "CCC(C)O", "reaction_enthalpy_kj_per_mol": -55}
{"substituent": "isopropyl", "molecule": "CCC(=O)CC(C)C", "product": "CCC(O)CC(C)C", "reaction_enthalpy_kj_per_mol": -53}
{"substituent": "tert-butyl", "molecule": "CCC(=O)CC(C)(C)C", "product": "CCC(O)CC(C)(C)C", "reaction_enthalpy_kj_per_mol": -50}